Relaxed molecules: computed positions (Å); atoms in the order of the SMILES, hydrogens last

FC(F)C1=C[C@@H](Cc2ccccc2)C1:

Double bond: C4=C5
Aromatic bonds: C8:C9, C8:C13, C9:C10, C10:C11, C11:C12, C12:C13

atom x y z
F1 -0.728 1.961 4.045
C2 -1.371 2.599 3.026
F3 -2.703 2.407 3.231
C4 -0.960 2.026 1.726
C5 -0.380 2.552 0.640
C6 -0.367 1.236 -0.112
C7 1.003 0.670 -0.466
C8 0.902 -0.727 -1.015
C9 0.512 -0.938 -2.338
C10 0.372 -2.224 -2.844
C11 0.620 -3.324 -2.029
C12 1.011 -3.127 -0.711
C13 1.151 -1.836 -0.209
C14 -1.045 0.625 1.162
H15 -1.163 3.664 3.109
H16 -0.039 3.547 0.385
H17 -1.020 1.221 -0.986
H18 1.479 1.322 -1.202
H19 1.628 0.678 0.428
H20 0.322 -0.085 -2.978
H21 0.074 -2.368 -3.874
H22 0.514 -4.325 -2.422
H23 1.213 -3.976 -0.072
H24 1.463 -1.689 0.817
H25 -0.438 -0.120 1.674
H26 -2.050 0.234 1.015

N[C@@H]1C(=O)N[C@@H]1c1ccc(F)cc1:

Double bond: C3=O4
Aromatic bonds: C7:C8, C7:C13, C8:C9, C9:C10, C10:C12, C12:C13

atom x y z
N1 -0.022 1.980 1.223
C2 1.255 1.330 1.157
C3 2.245 1.587 -0.006
O4 2.741 2.551 -0.524
N5 2.333 0.242 -0.255
C6 1.279 -0.164 0.673
C7 0.010 -0.654 0.040
C8 -0.343 -0.301 -1.262
C9 -1.548 -0.722 -1.815
C10 -2.391 -1.499 -1.044
F11 -3.553 -1.915 -1.571
C12 -2.076 -1.870 0.251
C13 -0.868 -1.440 0.785
H14 0.090 2.940 1.520
H15 -0.478 1.989 0.320
H16 1.767 1.439 2.113
H17 2.812 -0.270 -0.977
H18 1.618 -0.866 1.435
H19 0.329 0.304 -1.856
H20 -1.831 -0.459 -2.823
H21 -2.763 -2.481 0.816
H22 -0.607 -1.719 1.798

C#CCc1ccc(-c2ccc(Cl)cc2)o1:

Triple bond: C1#C2
Aromatic bonds: C4:C5, C4:O15, C5:C6, C6:C7, C7:O15, C8:C9, C8:C14, C9:C10, C10:C11, C11:C13, C13:C14

atom x y z
C1 -1.151 4.773 2.624
C2 -1.274 3.956 1.748
C3 -1.419 2.962 0.689
C4 -0.514 1.795 0.891
C5 0.399 1.462 1.835
C6 0.930 0.193 1.443
C7 0.300 -0.155 0.287
C8 0.394 -1.303 -0.600
C9 1.242 -2.370 -0.284
C10 1.348 -3.467 -1.122
C11 0.597 -3.504 -2.293
Cl12 0.724 -4.873 -3.343
C13 -0.252 -2.458 -2.627
C14 -0.350 -1.363 -1.780
O15 -0.591 0.824 -0.061
H16 -1.048 5.498 3.392
H17 -1.207 3.425 -0.276
H18 -2.455 2.618 0.651
H19 0.658 2.051 2.695
H20 1.683 -0.380 1.954
H21 1.822 -2.345 0.627
H22 2.001 -4.291 -0.877
H23 -0.828 -2.505 -3.539
H24 -1.008 -0.546 -2.036

C=C[C@@H](OC/C=C/[C@@H]1CO1)OC(C)=O:

Double bonds: C1=C2, C6=C7, C12=O14

atom x y z
C1 -0.100 1.955 -3.747
C2 0.066 2.035 -2.430
C3 -0.134 0.892 -1.489
O4 -0.334 -0.289 -2.175
C5 -1.138 -1.244 -1.482
C6 -0.617 -1.602 -0.128
C7 -1.375 -1.547 0.966
C8 -0.898 -1.911 2.319
C9 -0.276 -0.920 3.200
O10 0.512 -1.912 2.525
O11 1.079 0.744 -0.710
C12 1.057 1.172 0.564
C13 2.316 0.783 1.279
O14 0.131 1.765 1.063
H15 -0.389 1.025 -4.212
H16 0.056 2.818 -4.375
H17 0.356 2.964 -1.955
H18 -0.943 1.096 -0.784
H19 -2.163 -0.870 -1.399
H20 -1.140 -2.115 -2.136
H21 0.416 -1.921 -0.054
H22 -2.412 -1.234 0.894
H23 -1.411 -2.741 2.795
H24 -0.150 0.092 2.836
H25 -0.341 -1.052 4.272
H26 3.173 0.863 0.617
H27 2.442 1.410 2.155
H28 2.214 -0.258 1.589

CC(=O)N[C@@H]1C(=O)NC(=O)[C@H]1P(C)C:

Double bonds: C2=O3, C6=O7, C9=O10

atom x y z
C1 3.401 0.887 2.194
C2 2.320 0.249 1.366
O3 2.541 -0.586 0.505
N4 1.044 0.649 1.630
C5 -0.052 -0.047 1.010
C6 0.046 -1.565 1.212
O7 0.244 -2.137 2.252
N8 -0.188 -2.151 -0.011
C9 -0.194 -1.264 -1.077
O10 -0.240 -1.597 -2.235
C11 -0.173 0.140 -0.513
P12 -1.659 1.175 -0.949
C13 -2.980 -0.099 -0.847
C14 -1.479 1.294 -2.768
H15 4.281 1.027 1.575
H16 3.094 1.838 2.622
H17 3.658 0.203 3.002
H18 0.864 1.223 2.432
H19 -0.964 0.279 1.515
H20 -0.122 -3.147 -0.151
H21 0.706 0.649 -0.908
H22 -3.075 -0.465 0.176
H23 -3.927 0.368 -1.115
H24 -2.799 -0.940 -1.517
H25 -2.384 1.751 -3.168
H26 -1.323 0.320 -3.227
H27 -0.641 1.946 -3.006

C=C[C@@H](O/C=C\[S@](C)=O)c1ccc(C)cc1:

Double bonds: C1=C2, C5=C6, S7=O9
Aromatic bonds: C10:C11, C10:C16, C11:C12, C12:C13, C13:C15, C15:C16

atom x y z
C1 0.566 2.511 2.056
C2 0.023 2.588 0.844
C3 -0.692 1.466 0.151
O4 -0.122 1.405 -1.168
C5 -0.800 0.612 -2.034
C6 -0.181 0.073 -3.083
S7 1.578 0.165 -3.292
C8 1.634 1.841 -3.944
O9 1.911 -0.746 -4.413
C10 -0.598 0.135 0.847
C11 -1.621 -0.292 1.687
C12 -1.523 -1.504 2.360
C13 -0.406 -2.322 2.201
C14 -0.317 -3.653 2.892
C15 0.615 -1.887 1.354
C16 0.526 -0.673 0.686
H17 1.053 3.369 2.497
H18 0.536 1.597 2.633
H19 0.065 3.512 0.280
H20 -1.751 1.734 0.043
H21 -1.859 0.481 -1.844
H22 -0.700 -0.513 -3.828
H23 1.047 1.874 -4.860
H24 2.678 2.066 -4.150
H25 1.235 2.516 -3.189
H26 -2.501 0.327 1.818
H27 -2.327 -1.822 3.012
H28 -0.915 -3.663 3.800
H29 -0.682 -4.449 2.244
H30 0.713 -3.889 3.155
H31 1.491 -2.507 1.215
H32 1.324 -0.352 0.029

CC(C)[C@@H](C)C#N:

Triple bond: C6#N7

atom x y z
C1 1.006 -1.602 -0.464
C2 -0.174 -0.688 -0.163
C3 -0.551 -0.764 1.311
C4 0.122 0.753 -0.623
C5 -1.078 1.692 -0.502
C6 1.265 1.301 0.119
N7 2.155 1.726 0.724
H8 1.273 -1.572 -1.520
H9 1.880 -1.304 0.115
H10 0.766 -2.633 -0.205
H11 -1.030 -1.013 -0.761
H12 0.267 -0.399 1.934
H13 -1.441 -0.180 1.540
H14 -0.750 -1.797 1.593
H15 0.427 0.708 -1.671
H16 -1.930 1.264 -1.028
H17 -0.853 2.663 -0.939
H18 -1.355 1.847 0.538

C=CCS/C=C/S:

Double bonds: C1=C2, C5=C6

atom x y z
C1 0.835 0.628 2.076
C2 1.215 -0.464 1.413
C3 1.687 -0.447 0.000
S4 0.551 -1.336 -1.114
C5 -0.885 -0.351 -0.934
C6 -1.569 0.077 -2.001
S7 -3.099 0.925 -1.983
H8 0.871 1.604 1.611
H9 0.488 0.574 3.097
H10 1.160 -1.436 1.889
H11 2.631 -0.981 -0.106
H12 1.819 0.571 -0.364
H13 -1.233 -0.165 0.076
H14 -1.199 -0.102 -3.003
H15 -3.272 0.903 -0.656